Calculated positions (Å), displacements from the relaxed shape (Å), forces (kJ/mol/Å, ±0.9) and work on the way back, half of force times distance (kJ/mol), distorted molecules. Atoms in the order of the SMILES, hydrogens last

**CC(=O)OOCC(F)(F)F**

atom x y z dx dy dz Fx Fy Fz work
C1 -1.432 1.021 2.026 -0.102 0.095 -0.136 639.2 -2231.9 407.6 166.3
C2 -1.392 0.156 0.881 -0.104 0.104 -0.065 14.3 -519.7 -194.4 21.5
O3 -1.706 -1.080 0.785 -0.019 -0.011 -0.057 72.2 510.4 51.3 5.0
O4 -0.616 0.790 -0.051 0.037 0.049 0.007 -50.6 -105.8 -167.4 4.1
O5 -0.701 0.043 -1.369 -0.044 0.066 -0.090 179.7 -141.6 89.6 12.7
C6 0.434 -1.022 -1.408 -0.019 -0.133 -0.141 174.0 951.5 1019.3 136.8
C7 1.780 -0.218 -1.379 0.010 -0.039 0.131 104.8 -163.7 -937.1 57.7
F8 2.213 0.467 -0.475 0.086 -0.142 0.021 7.8 269.1 455.2 14.0
F9 2.818 -1.042 -1.734 0.087 0.057 -0.070 -65.6 -142.8 101.0 10.5
F10 1.898 0.604 -2.608 0.164 0.037 0.003 -149.4 -38.5 195.4 12.7
H11 -1.594 1.806 2.041 -0.054 -0.152 0.147 -388.2 2248.0 -111.8 168.6
H12 -2.137 0.639 2.746 -0.048 0.098 -0.088 -17.1 -75.1 20.4 4.2
H13 -0.331 0.801 2.576 0.030 -0.090 -0.080 -273.2 77.0 -135.2 2.2
H14 0.610 -1.457 -0.426 0.099 0.008 -0.081 -136.1 -99.7 -11.7 6.7
H15 0.336 -1.533 -2.156 0.058 0.028 -0.050 -111.6 -537.2 -782.0 -8.8

Sum of the work: 613.9 kJ/mol. Energy above the relaxed shape: 564.1 kJ/mol

**CC(=O)SCC(N)=O**

atom x y z dx dy dz Fx Fy Fz work
C1 1.079 1.446 2.035 0.070 0.022 -0.062 -505.8 -137.1 105.0 22.5
C2 0.327 0.912 0.741 -0.048 -0.033 -0.080 980.5 -87.7 520.4 42.9
O3 -0.702 1.178 0.426 0.041 -0.087 -0.054 -991.1 309.8 -252.5 27.0
S4 1.360 -0.115 -0.093 -0.058 -0.002 0.035 183.3 -132.9 -80.4 6.6
C5 0.361 -0.345 -1.524 -0.015 0.031 0.055 349.2 -479.5 -154.7 14.3
C6 -0.565 -1.541 -1.426 0.013 0.003 -0.028 -87.3 333.1 188.5 2.7
N7 -1.655 -1.156 -0.728 0.060 0.083 0.001 -362.8 -648.4 -99.6 37.8
O8 -0.396 -2.617 -1.860 -0.073 0.031 -0.023 75.9 -277.4 -142.5 5.4
H9 0.376 1.156 2.934 0.030 -0.027 0.008 96.0 54.4 -160.1 -0.1
H10 1.954 1.006 2.308 -0.032 0.027 0.046 261.1 -119.7 -0.2 5.8
H11 1.114 2.484 2.069 0.007 -0.023 0.025 18.7 176.4 -27.4 2.3
H12 1.079 -0.647 -2.356 0.031 -0.035 0.042 -81.4 79.6 88.0 0.8
H13 -0.153 0.479 -1.718 -0.001 -0.077 0.054 -194.3 351.4 -93.8 16.0
H14 -1.776 -0.355 -0.260 0.038 -0.015 0.029 -11.7 338.8 160.4 0.4
H15 -2.458 -1.930 -0.573 -0.118 0.059 -0.072 270.0 239.3 -51.3 7.0

Sum of the work: 191.5 kJ/mol. Energy above the relaxed shape: 186.2 kJ/mol